Geometry and vibrations, calculated (gas phase, Å, at the energy minimum)

CNc1c(F)coc1F, C5H5F2NO

Frequencies (harmonic, cm-1): 52, 155, 181, 211, 290, 309, 357, 397, 538, 568, 589, 646, 675, 713, 751, 777, 1032, 1073, 1144, 1160, 1208, 1220, 1304, 1348, 1443, 1474, 1503, 1518, 1549, 1656, 1758, 3010, 3107, 3149, 3318, 3579
Zero-point energy: 262 kJ/mol
Entropy at 298.15 K (vibrations below 60 cm^-1 counted as 60): 373.9 J/(mol K)
Rotational constants (GHz): 2.175, 1.672, 0.955

14
CNc1c(F)coc1F C5H5F2NO
C 0.6114 1.8302 1.0277
N -0.5155 0.9625 0.7185
C -0.2460 -0.1331 -0.0970
C -1.0861 -1.2852 -0.2488
F -2.2009 -1.4682 0.4546
C -0.5570 -2.1112 -1.1744
O 0.5997 -1.5448 -1.6431
C 0.7525 -0.3858 -0.9776
F 1.8146 0.3105 -1.3286
H 0.9553 2.3137 0.1168
H 0.2754 2.6020 1.7142
H 1.4558 1.2964 1.4736
H -1.0173 0.6738 1.5438
H -0.8419 -3.0608 -1.5797

CNc1c(NO)cccc1NC(=O)Nc1cnsn1, C10H12N6O2S

Frequencies (harmonic, cm-1): 23, 34, 57, 61, 77, 98, 120, 122, 160, 180, 209, 245, 253, 255, 290, 306, 324, 362, 393, 416, 495, 509, 520, 535, 564, 579, 586, 682, 693, 695, 736, 739, 765, 778, 793, 800, 814, 824, 843, 865, 874, 898, 913, 962, 991, 1037, 1047, 1068, 1099, 1104, 1156, 1175, 1191, 1205, 1240, 1283, 1297, 1327, 1340, 1344, 1386, 1405, 1456, 1461, 1475, 1492, 1509, 1520, 1526, 1531, 1577, 1598, 1652, 1659, 1775, 2986, 3086, 3130, 3194, 3215, 3236, 3259, 3453, 3498, 3548, 3639, 3828
Zero-point energy: 619 kJ/mol
Entropy at 298.15 K (vibrations below 60 cm^-1 counted as 60): 569.6 J/(mol K)
Rotational constants (GHz): 0.670, 0.190, 0.151

31
CNc1c(NO)cccc1NC(=O)Nc1cnsn1 C10H12N6O2S
C -1.9832 -1.1079 -0.2536
N -0.7401 -1.3259 0.4871
C -0.3258 -0.2204 1.2809
C -0.6475 -0.1262 2.6374
N -1.3895 -1.2080 3.1897
O -1.8751 -0.8966 4.4889
C -0.1937 0.9434 3.3984
C 0.5636 1.9327 2.7827
C 0.8916 1.8713 1.4350
C 0.4538 0.7799 0.6854
N 0.7649 0.5649 -0.6656
C 1.3665 1.4435 -1.5014
O 1.7332 2.5704 -1.2327
N 1.5765 0.9758 -2.8093
C 1.2072 -0.1957 -3.4231
C 1.5064 -0.4799 -4.7953
N 1.0690 -1.6518 -5.1944
S 0.3305 -2.3566 -3.9260
N 0.5489 -1.1670 -2.8238
H -2.8338 -0.8431 0.3851
H -2.2271 -2.0090 -0.8123
H -1.8383 -0.2980 -0.9664
H -0.7974 -2.1602 1.0539
H -2.2239 -1.3647 2.6363
H -1.4685 -1.5731 5.0349
H -0.4522 1.0039 4.4428
H 0.9070 2.7746 3.3668
H 1.4809 2.6399 0.9663
H 0.5223 -0.3560 -1.0194
H 2.0369 1.6685 -3.3741
H 2.0369 0.1713 -5.4741